## Effects of one substituent, computed (isolated molecules, 298.15 K, from a machine-learned potential, ±2 kJ/mol)

### Bond dissociation enthalpy

| substituent | molecule | product | bond dissociation enthalpy (kJ/mol) |
| --- | --- | --- | --- |
| H | CC(=O)Cc1cccs1 | CC(=O)[CH]c1cccs1 + [H] | 334 |
| bromo | O=C(CBr)Cc1cccs1 | O=C([CH]c1cccs1)CBr + [H] | 334 |
| methoxymethyl | COCCC(=O)Cc1cccs1 | COCCC(=O)[CH]c1cccs1 + [H] | 334 |
| vinyl | C=CCC(=O)Cc1cccs1 | C=CCC(=O)[CH]c1cccs1 + [H] | 335 |
| trimethylsilyl | C[Si](C)(C)CC(=O)Cc1cccs1 | C[Si](C)(C)CC(=O)[CH]c1cccs1 + [H] | 335 |
| 4-aminophenyl | Nc1ccc(CC(=O)Cc2cccs2)cc1 | Nc1ccc(CC(=O)[CH]c2cccs2)cc1 + [H] | 337 |
| carboxy | O=C(O)CC(=O)Cc1cccs1 | O=C(O)CC(=O)[CH]c1cccs1 + [H] | 340 |

### Loss of water

| substituent | molecule | product | reaction enthalpy (kJ/mol) |
| --- | --- | --- | --- |
| cyanomethyl | COC(CO)CCC#N | C=C(CCC#N)OC + O | 13 |
| cyclobutyl | COC(CO)CC1CCC1 | C=C(CC1CCC1)OC + O | 14 |
| methylthio | COC(CO)CSC | C=C(CSC)OC + O | 14 |
| H | COC(C)CO | C=C(C)OC + O | 16 |
| 4-methoxyphenyl | COc1ccc(CC(CO)OC)cc1 | C=C(Cc1ccc(OC)cc1)OC + O | 17 |
| difluoromethyl | COC(CO)CC(F)F | C=C(CC(F)F)OC + O | 18 |
| acetyl | COC(CO)CC(C)=O | C=C(CC(C)=O)OC + O | 18 |
| trifluoromethoxy | COC(CO)COC(F)(F)F | C=C(COC(F)(F)F)OC + O | 20 |
| hydroxy | COC(CO)CO | C=C(CO)OC + O | 21 |

### Oxime formation with NO

| substituent | molecule | product | reaction enthalpy (kJ/mol) |
| --- | --- | --- | --- |
| 2-furyl | N#CCC(=O)CC(O)c1ccco1 | N#CCC(CC(O)c1ccco1)=NO + O | -50 |
| chloro | N#CCC(=O)CC(O)Cl | N#CCC(CC(O)Cl)=NO + O | -48 |
| cyanomethyl | N#CCC(=O)CC(O)CC#N | N#CCC(CC(O)CC#N)=NO + O | -47 |
| ethynyl | C#CC(O)CC(=O)CC#N | C#CC(O)CC(CC#N)=NO + O | -45 |
| H | N#CCC(=O)CCO | N#CCC(CCO)=NO + O | -44 |
| carbamoyl | N#CCC(=O)CC(O)C(N)=O | N#CCC(CC(O)C(N)=O)=NO + O | -39 |